Computed vibrations of CC(=O)COc1ncncc1CCO, C9H12N2O3 (isolated molecules, harmonic):

Harmonic vibrations (cm^-1): 36, 42, 56, 70, 94, 120, 142, 164, 226, 285, 302, 310, 319, 387, 428, 457, 486, 509, 566, 605, 626, 676, 759, 804, 832, 862, 881, 899, 946, 965, 978, 1007, 1054, 1088, 1098, 1107, 1145, 1186, 1207, 1224, 1239, 1273, 1282, 1331, 1351, 1376, 1388, 1390, 1409, 1420, 1435, 1457, 1474, 1477, 1486, 1501, 1519, 1620, 1637, 1800, 3034, 3043, 3052, 3066, 3106, 3114, 3115, 3121, 3166, 3171, 3191, 3828
Zero-point energy: 131.3 kcal/mol
Entropy at 298.15 K (vibrations below 60 cm^-1 counted as 60): 495.7 J/(mol K)
Rotational constants (GHz): 1.142, 0.460, 0.372